# Conformers, computed (isolated molecules, atoms numbered as in the SMILES, hydrogens last, from a machine-learned potential, ±0.004 eV)

## C1C[C@@H]2[C@H](CN1)CNCO[C@@H]1CCN[C@@H]21

conformer: shape, energy above the lowest (eV)
1: C15 on C3 equatorial; C7 on C4 axial, 0.000
2: C15 on C3 equatorial; C7 on C4 axial, 0.098
3: C15 on C3 axial; C7 on C4 equatorial, 0.173
4: C15 on C3 axial; C7 on C4 equatorial, 0.265
5: differs in other angles, 0.297

## C#Cc1ncc(Oc2ccnc(Cl)c2)c(N(C)c2cc(C)co2)n1

1: C5-C6-O7-C8 -124°; C6-O7-C8-C9 19°; C6-C15-N16-C17 -170°; C15-N16-C18-C19 42°, 0.000
2: C5-C6-O7-C8 103°; C6-O7-C8-C9 179°; C6-C15-N16-C17 178°; C15-N16-C18-C19 124°, 0.001
3: C5-C6-O7-C8 123°; C6-O7-C8-C9 166°; C6-C15-N16-C17 170°; C15-N16-C18-C19 -39°, 0.022

## CC(C)(C)CCCCO

1: C1-C2-C5-C6 180°; C2-C5-C6-C7 -180°; C5-C6-C7-C8 -179°; C6-C7-C8-O9 -64°; C7-C8-O9-H27 180°, 0.000
2: C1-C2-C5-C6 -61°; C2-C5-C6-C7 180°; C5-C6-C7-C8 -180°; C6-C7-C8-O9 180°; C7-C8-O9-H27 -180°, 0.010
3: C1-C2-C5-C6 62°; C2-C5-C6-C7 -175°; C5-C6-C7-C8 -63°; C6-C7-C8-O9 -58°; C7-C8-O9-H27 -179°, 0.019
4: C1-C2-C5-C6 179°; C2-C5-C6-C7 175°; C5-C6-C7-C8 61°; C6-C7-C8-O9 59°; C7-C8-O9-H27 -66°, 0.029
5: C1-C2-C5-C6 -60°; C2-C5-C6-C7 -174°; C5-C6-C7-C8 -66°; C6-C7-C8-O9 -178°; C7-C8-O9-H27 59°, 0.038

## O=S(=O)(Nc1ncco1)c1ccc[nH]1

1: O1-S2-N4-C5 48°; S2-N4-C5-N6 10°; O1-S2-C10-C11 134°; hydrogen bond N14-H···N6 2.14 Å, 0.000
2: O1-S2-N4-C5 166°; S2-N4-C5-N6 34°; O1-S2-C10-C11 -7°; hydrogen bond N14-H···N6 2.09 Å, 0.001
3: O1-S2-N4-C5 65°; S2-N4-C5-N6 145°; O1-S2-C10-C11 165°, 0.091
4: O1-S2-N4-C5 -163°; S2-N4-C5-N6 147°; O1-S2-C10-C11 -31°, 0.106